## Computed vibrations (gas phase, harmonic)

### O=C(CF)OCc1ccccc1, C9H9FO2

Harmonic vibrations (cm^-1): 26, 48, 67, 87, 160, 192, 270, 310, 381, 411, 442, 514, 570, 624, 629, 697, 711, 770, 839, 864, 895, 942, 988, 993, 1011, 1013, 1020, 1047, 1051, 1110, 1140, 1175, 1201, 1232, 1249, 1276, 1290, 1340, 1368, 1399, 1438, 1491, 1492, 1499, 1535, 1635, 1656, 1828, 3070, 3092, 3125, 3154, 3174, 3185, 3195, 3203, 3210
Zero-point energy: 103.4 kcal/mol
Entropy at 298.15 K (vibrations below 60 cm^-1 counted as 60): 435.7 J/(mol K)
Rotational constants (GHz): 2.043, 0.469, 0.443

### O=C(CF)OCc1cccs1, C7H7FO2S

Harmonic vibrations (cm^-1): 32, 49, 68, 87, 168, 187, 253, 324, 365, 456, 525, 567, 579, 638, 700, 713, 724, 764, 861, 875, 895, 928, 985, 1006, 1047, 1068, 1100, 1139, 1203, 1235, 1262, 1276, 1321, 1397, 1401, 1438, 1472, 1492, 1493, 1579, 1830, 3070, 3095, 3125, 3156, 3218, 3231, 3255
Zero-point energy: 82.4 kcal/mol
Entropy at 298.15 K (vibrations below 60 cm^-1 counted as 60): 431.6 J/(mol K)
Rotational constants (GHz): 2.137, 0.483, 0.455

### O=C(CO)OCBr, C3H5BrO3

Harmonic vibrations (cm^-1): 57, 70, 92, 228, 280, 328, 370, 486, 571, 664, 693, 878, 982, 1041, 1052, 1134, 1222, 1262, 1291, 1316, 1344, 1468, 1486, 1502, 1816, 3034, 3082, 3133, 3223, 3770
Zero-point energy: 54.1 kcal/mol
Entropy at 298.15 K (vibrations below 60 cm^-1 counted as 60): 380.8 J/(mol K)
Rotational constants (GHz): 5.121, 0.712, 0.693

### O=C(CO)OCC(F)(F)F, C4H5F3O3

Harmonic vibrations (cm^-1): 32, 57, 80, 104, 173, 217, 287, 326, 350, 363, 490, 540, 581, 583, 643, 737, 862, 966, 982, 1046, 1070, 1139, 1206, 1214, 1259, 1264, 1309, 1322, 1335, 1455, 1482, 1501, 1504, 1803, 3040, 3078, 3093, 3154, 3767
Zero-point energy: 63.5 kcal/mol
Entropy at 298.15 K (vibrations below 60 cm^-1 counted as 60): 420.4 J/(mol K)
Rotational constants (GHz): 3.518, 0.571, 0.541

### O=C(CO)OCCO, C4H8O4

Harmonic vibrations (cm^-1): 43, 82, 92, 143, 193, 296, 324, 352, 355, 445, 513, 586, 725, 864, 904, 968, 1044, 1047, 1112, 1130, 1138, 1239, 1262, 1270, 1279, 1323, 1391, 1407, 1441, 1480, 1504, 1505, 1507, 1796, 3032, 3036, 3073, 3074, 3116, 3134, 3759, 3839
Zero-point energy: 81.2 kcal/mol
Entropy at 298.15 K (vibrations below 60 cm^-1 counted as 60): 393.7 J/(mol K)
Rotational constants (GHz): 5.627, 0.916, 0.824

### O=C(CO)OCCl, C3H5ClO3

Harmonic vibrations (cm^-1): 65, 75, 98, 228, 305, 340, 377, 502, 581, 693, 768, 889, 1029, 1042, 1051, 1135, 1228, 1262, 1300, 1320, 1379, 1470, 1492, 1502, 1816, 3035, 3083, 3127, 3210, 3773
Zero-point energy: 54.6 kcal/mol
Entropy at 298.15 K (vibrations below 60 cm^-1 counted as 60): 370.0 J/(mol K)
Rotational constants (GHz): 5.868, 1.024, 0.987